## Reaction enthalpies from bond strengths (calculated, isolated molecules, 298.15 K, bond dissociation enthalpies in kJ/mol, machine-learned potential, ±3 kJ/mol)

CC(=O)Oc1ncc(Cc2ccccc2)cn1 + [H][H] → CC(=O)O + c1ccc(Cc2cncnc2)cc1
Broken: O-C in CC(=O)Oc1ncc(Cc2ccccc2)cn1 424, H-H in [H][H] 435
Formed: O-H in CC(=O)O 457, C-H in c1ccc(Cc2cncnc2)cc1 457
ΔH = 859 - 914 = -55 kJ/mol